Computed isomers (gas phase, 298.15 K):

C14H16O (±3 kJ/mol):

isomer,relative enthalpy (kJ/mol)
C(=C/Oc1ccccc1)/C=C/C1CCC1,99
C=CC/C=C/C=C/c1ccc(OC)cc1,78
Cc1ccc([C@H](C=O)/C=C/C2CC2)cc1,51
C=CC/C=C\[C@H](C=O)Cc1ccccc1,32
C=CC/C=C/[C@H](C=O)c1ccc(C)cc1,30
C=C(C)/C=C/[C@H](C=O)c1ccc(C)cc1,0

C9H7N3O2 (±1 kJ/mol):

isomer,relative enthalpy (kJ/mol)
C=Cc1cc(/C=N\O)c2nonc2c1,5
C=Cc1cc(/C=N/O)c2nonc2c1,0

C10H18F3NO2Si (±1.1 kJ/mol):

isomer,relative enthalpy (kJ/mol)
C[C@]1([Si](C)(C)C)N[C@H](C(F)(F)F)C[C@@H]1C(=O)O,5
C[C@]1([Si](C)(C)C)N[C@@H](C(F)(F)F)C[C@H]1C(=O)O,3
C[C@]1([Si](C)(C)C)N[C@H](C(F)(F)F)C[C@H]1C(=O)O,2
C[C@]1([Si](C)(C)C)N[C@@H](C(F)(F)F)C[C@@H]1C(=O)O,0

C10H22N4O4S (±1.2 kJ/mol):

isomer,relative enthalpy (kJ/mol)
CO[C@H]1C[C@@H](S(N)(=O)=O)CC[C@](NN)(NC(C)=O)C1,12
CO[C@H]1C[C@H](S(N)(=O)=O)CC[C@](NN)(NC(C)=O)C1,11
CO[C@H]1C[C@H](S(N)(=O)=O)CC[C@@](NN)(NC(C)=O)C1,0
CO[C@H]1C[C@@H](S(N)(=O)=O)CC[C@@](NN)(NC(C)=O)C1,0

C10H10ClNO2 (±1 kJ/mol):

isomer,relative enthalpy (kJ/mol)
N#Cc1ccc([C@H](O)[C@@H](O)CCl)cc1,1
N#Cc1ccc([C@H](O)[C@H](O)CCl)cc1,0

C6H11NO3 (±1.9 kJ/mol):

isomer,relative enthalpy (kJ/mol)
CC(C)CC(=O)C[N+](=O)[O-],273
COC(=O)CC(=O)CCN,15
CC(=O)OCC(=O)CCN,0

C6H13BO5 (±2 kJ/mol):

isomer,relative enthalpy (kJ/mol)
COC[C@H](CB(O)O)OC(C)=O,52
CC(=O)O[C@H](CCCO)B(O)O,19
CC(=O)O[C@H](CCO)CB(O)O,0

C5H4F3NO3 (±2 kJ/mol):

isomer,relative enthalpy (kJ/mol)
C=C(/C=C/[N+](=O)[O-])OC(F)(F)F,374
O=C[C@H](/C=C/C(F)(F)F)[N+](=O)[O-],369
O=C(/C=C/[N+](=O)[O-])CC(F)(F)F,338
COc1cc(OC(F)(F)F)on1,212
O=C[C@H]1NC(=O)[C@@H]1OC(F)(F)F,97
FC(F)(F)OCOc1ncco1,88
O=C[C@H]1C(=O)N[C@@H]1OC(F)(F)F,66
N#C[C@H](O)C(=O)OCC(F)(F)F,59
N#CCOC(=O)[C@H](O)C(F)(F)F,58
N#C[C@H](COC(F)(F)F)C(=O)O,4
N#CC[C@H](OC(F)(F)F)C(=O)O,1
CC(=O)NC(=O)C(=O)C(F)(F)F,0